Bond strengths (calculated, gas phase, 298.15 K, some bonds left out, machine-learned potential, ±0.5 kcal/mol):

**COOC(=O)CSC**

bond,radicals formed,bond dissociation enthalpy (kcal/mol)
O-O,methoxy radical (C[O]) + CSCC([O])=O,34.0
C-S,[CH2]C(=O)OOC + C[S],68.8
C-O,methyl radical ([CH3]) + CSCC(=O)O[O],75.3
C-S,COOC(=O)C[S] + methyl radical ([CH3]),75.6
C-O,CO[O] + CSC[C]=O,77.2
C-H,COOC(=O)[CH]SC + hydrogen atom ([H]),86.3
C-H,[CH2]SCC(=O)OOC + hydrogen atom ([H]),94.9

**COOC(C)=O**

bond,radicals formed,bond dissociation enthalpy (kcal/mol)
O-O,methoxy radical (C[O]) + CC([O])=O,36.1
C-O,methyl radical ([CH3]) + CC(=O)O[O],73.9
C-O,CO[O] + acetyl radical (C[C]=O),77.4
C-H,[CH2]C(=O)OOC + hydrogen atom ([H]),98.8

**peroxyacetyl nitrate (CC(=O)OO[N+](=O)[O-])**

bond,radicals formed,bond dissociation enthalpy (kcal/mol)
N-O,CC(=O)O[O] + O=[N+][O-],28.2
O-O,CC([O])=O + [O][N+](=O)[O-],30.0
C-H,[CH2]C(=O)OO[N+](=O)[O-] + hydrogen atom ([H]),99.1